Reaction energies (calculated, gas phase, 298.15 K, ±0.5 kcal/mol)

| reaction | type | ΔH (kcal/mol) | Gibbs energy of reaction (kcal/mol) |
| --- | --- | --- | --- |
| FC(F)COC1CC=CCC1 -> C=COCC(F)F + 1,3-butadiene (C=CC=C) | reverse of the Diels-Alder reaction with 1,3-butadiene | 37.8 | 23.3 |
| ethylamine (CCN) + NCCS -> NCC(N)CS + methane (C) | reverse of the exchange of groups with methane | -6.8 | -4.3 |
| Nc1csnn1 + 2 water (O) -> O=[N+]([O-])c1csnn1 + 3 hydrogen ([H][H]) | reverse of the reduction of the nitro group with hydrogen | 118.3 | 114.9 |
| CCC=CC(Cl)C(N)=O + hydrogen chloride (Cl) -> CCC=CCC(N)=O + chlorine (ClCl) | reverse of the chlorination of a saturated carbon | 28.0 | 27.0 |
| O=[N+]([O-])CNO -> O=[N+]([O-])C=NO + hydrogen ([H][H]) | reverse of the hydrogenation of the C=N bond | 25.1 | 16.5 |
| NC1CCCC(F)N1 + hydrogen bromide (Br) -> FC1CCCC(Br)N1 + ammonia (N) | reverse of the exchange of bromine for amino | -7.1 | -7.7 |